## Computed isomers (isolated molecules, 298.15 K)

### C8H10F2N2 (±2 kJ/mol)

| isomer | enthalpy above the lowest of these (kJ/mol) |
| --- | --- |
| CN(C)c1c(F)cc(N)cc1F | 77 |
| Cc1cccc(C(F)(F)NN)c1 | 47 |
| CC(C)c1ccnc(C(F)F)n1 | 0 |

### C19H32N2O2 (±1.4 kJ/mol)

| isomer | enthalpy above the lowest of these (kJ/mol) |
| --- | --- |
| C[C@]12CCC[C@@](C[C@@H]3CCN[C@H]4CCC[C@H]34)(C(N)=O)[C@@H]1CCO2 | 46 |
| C[C@]12CCC[C@@](C[C@H]3CCN[C@@H]4CCC[C@@H]34)(C(N)=O)[C@@H]1CCO2 | 45 |
| C[C@]12CCC[C@@](C[C@H]3CCN[C@H]4CCC[C@@H]34)(C(N)=O)[C@H]1CCO2 | 13 |
| C[C@]12CCC[C@](C[C@H]3CCN[C@H]4CCC[C@@H]34)(C(N)=O)[C@H]1CCO2 | 0 |

### C9H16O (±0.8 kJ/mol)

| isomer | enthalpy above the lowest of these (kJ/mol) |
| --- | --- |
| C=C[C@H]1CC[C@H](CCO)C1 | 1 |
| C=C[C@H]1CC[C@@H](CCO)C1 | 0 |

### C11H11N (±0.9 kJ/mol)

| isomer | enthalpy above the lowest of these (kJ/mol) |
| --- | --- |
| C#C[C@H]1CC[C@H]1c1ccncc1 | 6 |
| C#C[C@H]1CC[C@@H]1c1ccncc1 | 0 |

### C5H6N2O3 (±0.8 kJ/mol)

| isomer | enthalpy above the lowest of these (kJ/mol) |
| --- | --- |
| CC(=O)OC/C(C#N)=N/O | 3 |
| CC(=O)OC/C(C#N)=N\O | 0 |

### C8H10Cl2 (±0.8 kJ/mol)

| isomer | enthalpy above the lowest of these (kJ/mol) |
| --- | --- |
| C#C[C@H]1CC[C@@H](Cl)C[C@H]1Cl | 5 |
| C#C[C@H]1CC[C@H](Cl)C[C@@H]1Cl | 4 |
| C#C[C@H]1CC[C@H](Cl)C[C@H]1Cl | 4 |
| C#C[C@H]1CC[C@@H](Cl)C[C@@H]1Cl | 0 |

### C5H10NOP (±0.8 kJ/mol)

| isomer | enthalpy above the lowest of these (kJ/mol) |
| --- | --- |
| CP(C)/C=C\C(N)=O | 4 |
| CP(C)/C=C/C(N)=O | 0 |

### C5H6F3NOS (±0.9 kJ/mol)

| isomer | enthalpy above the lowest of these (kJ/mol) |
| --- | --- |
| CS[C@H]1NC(=O)[C@H]1C(F)(F)F | 10 |
| CS[C@H]1NC(=O)[C@@H]1C(F)(F)F | 0 |